Tautomers (computed, gas phase, 298.15 K, from a machine-learned potential, ±0.018 eV)

tautomer A: tautomer B | ΔH (A to B) (eV) | ΔG (A to B) (eV) | B at equilibrium (%)
CN(CC#N)C(O)=CBr: CN(CC#N)C(=O)CBr | -0.829 | -0.866 | >99